Computed conformers (isolated molecules, atoms numbered as in the SMILES, hydrogens last, ±0.4 kJ/mol)

**CS(=O)(=O)c1cccc(Oc2ccccc2)c1**

conformer,shape,relative energy (kJ/mol)
1,C1-S2-C5-C6 -92°; C8-C9-O10-C11 -156°; C9-O10-C11-C12 52°,0.00
2,C1-S2-C5-C6 -87°; C8-C9-O10-C11 -155°; C9-O10-C11-C12 51°,0.10
3,C1-S2-C5-C6 91°; C8-C9-O10-C11 -163°; C9-O10-C11-C12 -123°,0.71
4,C1-S2-C5-C6 -91°; C8-C9-O10-C11 -38°; C9-O10-C11-C12 -43°,1.50
5,C1-S2-C5-C6 -89°; C8-C9-O10-C11 32°; C9-O10-C11-C12 -136°,2.22

**C[S@](=O)c1cccc(B(O)O)c1**

conformer,shape,relative energy (kJ/mol)
1,C1-S2-C4-C5 -76°; C7-C8-B9-O10 4°; C8-B9-O10-H19 -180°; C8-B9-O11-H20 1°,0.00
2,C1-S2-C4-C5 106°; C7-C8-B9-O10 179°; C8-B9-O10-H19 -180°; C8-B9-O11-H20 0°,1.73
3,C1-S2-C4-C5 103°; C7-C8-B9-O10 176°; C8-B9-O10-H19 -1°; C8-B9-O11-H20 180°,3.82

**C[S@](=O)c1cccc(C(=O)O)c1**

conformer,shape,relative energy (kJ/mol)
1,C1-S2-C4-C5 108°; C7-C8-C9-O10 -179°; C8-C9-O11-H19 -180°,0.00
2,C1-S2-C4-C5 106°; C7-C8-C9-O10 1°; C8-C9-O11-H19 -180°,0.53
3,C1-S2-C4-C5 -81°; C7-C8-C9-O10 179°; C8-C9-O11-H19 180°,4.36
4,C1-S2-C4-C5 -78°; C7-C8-C9-O10 15°; C8-C9-O11-H19 5°,23.57

**C[S@](=O)c1cccc(C(N)=O)c1**

conformer,shape,relative energy (kJ/mol)
1,C1-S2-C4-C5 -79°; C7-C8-C9-N10 -165°; C8-C9-N10-H19 17°,0.00
2,C1-S2-C4-C5 108°; C7-C8-C9-N10 20°; C8-C9-N10-H19 21°,1.69
3,C1-S2-C4-C5 110°; C7-C8-C9-N10 -17°; C8-C9-N10-H19 -172°,2.69
4,C1-S2-C4-C5 104°; C7-C8-C9-N10 -161°; C8-C9-N10-H19 23°,5.49
5,C1-S2-C4-C5 -84°; C7-C8-C9-N10 -23°; C8-C9-N10-H19 -172°,7.51

**C[S@](=O)c1cccc(C2CCC2)c1**

conformer,shape,relative energy (kJ/mol)
1,C1-S2-C4-C5 -79°; C7-C8-C9-C10 127°,0.00
2,C1-S2-C4-C5 -78°; C7-C8-C9-C10 -143°,1.29
3,C1-S2-C4-C5 105°; C7-C8-C9-C10 -144°,1.96
4,C1-S2-C4-C5 -79°; C7-C8-C9-C10 -84°,7.50
5,C1-S2-C4-C5 106°; C7-C8-C9-C10 95°,7.65

**C[S@](=O)c1cccc(C=O)c1**

conformer,shape,relative energy (kJ/mol)
1,C1-S2-C4-C5 108°; C7-C8-C9-O10 -179°,0.00
2,C1-S2-C4-C5 -76°; C7-C8-C9-O10 1°,0.72
3,C1-S2-C4-C5 -79°; C7-C8-C9-O10 179°,4.60